# Calculated conformers of Nc1onc(C(=O)O/C=N\O)c1/C=N/O (isolated molecules, atoms numbered as in the SMILES, hydrogens last, from a machine-learned potential, ±0.1 kcal/mol)

conformer	shape	relative energy (kcal/mol)
1	H16-N1-C2-O3 170°; N4-C5-C6-O7 1°; C5-C6-O8-C9 -180°; C6-O8-C9-N10 -179°; C9-N10-O11-H19 -179°; hydrogen bond N1-H···N14 2.18 Å	0.00
2	H16-N1-C2-O3 -21°; N4-C5-C6-O7 -175°; C5-C6-O8-C9 -178°; C6-O8-C9-N10 -175°; C9-N10-O11-H19 180°; hydrogen bond N1-H···N14 2.23 Å	0.20
3	H16-N1-C2-O3 -170°; N4-C5-C6-O7 180°; C5-C6-O8-C9 179°; C6-O8-C9-N10 180°; C9-N10-O11-H19 0°; hydrogen bond N1-H···N14 2.23 Å	1.24
4	H16-N1-C2-O3 -170°; N4-C5-C6-O7 177°; C5-C6-O8-C9 -171°; C6-O8-C9-N10 69°; C9-N10-O11-H19 -179°; hydrogen bond N1-H···N14 2.23 Å	2.07